## Computed geometry (isolated molecules, Å, at the energy minimum)

### C#Cc1cccc(C(=O)OCC(C)=O)c1, C12H10O3

25
C12H10O3
O 1.286 -1.532 -0.816
C 1.386 -1.450 1.773
C -2.502 1.391 -2.348
C -1.588 0.606 -3.040
C -2.466 1.450 -0.951
C -4.196 2.951 0.357
O 2.773 0.388 1.160
C -3.404 2.262 -0.239
H -4.891 3.557 0.883
H 1.506 -2.471 1.411
C 0.448 -0.867 -0.261
C -1.504 0.714 -0.256
C -0.632 -0.125 -2.349
H -3.248 1.963 -2.880
O 0.346 -0.787 1.081
C 2.709 -0.710 1.654
H 4.158 -2.248 1.493
H 4.744 -0.772 2.288
C -0.593 -0.071 -0.957
H 0.090 -0.739 -2.866
H 1.086 -1.475 2.819
C 3.902 -1.450 2.192
H -1.622 0.568 -4.119
H -1.465 0.760 0.821
H 3.677 -1.913 3.152

Rotational constants (GHz): 1.269, 0.304, 0.264

### C#Cc1cccc(C(=O)OCC(F)(F)F)c1, C11H7F3O2

23
C11H7F3O2
F -3.146 -2.493 0.274
H 0.465 -0.971 0.662
O -1.711 -0.163 0.058
H 0.515 2.589 -1.707
H -3.532 0.752 0.450
H 4.225 -2.849 2.032
C 1.061 1.822 -1.179
C -1.130 0.857 -0.609
F -3.216 -1.295 2.060
C 3.112 -1.221 0.913
O -1.768 1.695 -1.193
C -3.600 -1.349 0.785
C 3.705 -2.087 1.508
C 2.414 -0.192 0.205
C 0.350 0.814 -0.531
C -3.127 -0.153 0.001
C 3.124 0.821 -0.447
F -4.936 -1.389 0.760
C 1.018 -0.192 0.161
H 4.203 0.815 -0.409
H 3.005 2.600 -1.635
C 2.448 1.822 -1.134
H -3.479 -0.234 -1.025

Rotational constants (GHz): 0.892, 0.267, 0.213

### C#Cc1cccc(C(=O)OCC=O)c1, C11H8O3

22
C11H8O3
H -4.274 3.529 0.842
C -2.787 -0.292 -1.171
H -2.448 -2.089 -2.286
O 5.171 -0.025 0.608
C -0.934 0.493 0.164
C 3.999 0.168 0.418
C -3.694 2.701 0.518
H 3.114 0.737 2.273
H -0.511 1.214 0.846
O 1.640 0.166 1.029
H -3.803 -0.166 -1.515
H 3.611 0.526 -0.552
C -2.023 -1.370 -1.601
H -0.106 -2.352 -1.479
C 1.223 -0.794 0.179
C -2.247 0.648 -0.287
C -0.717 -1.522 -1.156
H 3.092 -1.013 1.946
O 1.930 -1.708 -0.165
C -0.176 -0.590 -0.272
C -3.031 1.761 0.153
C 2.969 -0.024 1.510

Rotational constants (GHz): 1.491, 0.337, 0.284